Relaxed molecules, computed positions (Å). Atoms in the order of the SMILES, hydrogens last

CP(C)C/C(O)=C\Cc1ccccc1

Bonds of each atom but hydrogen, with their lengths:
C1: P2 1.829, H15 1.090, H16 1.091, H17 1.090
P2: C1 1.829, C3 1.832, C4 1.855
C3: P2 1.832, H18 1.089, H19 1.092, H20 1.090
C4: P2 1.855, C5 1.495, H21 1.090, H22 1.095
C5: C4 1.495, O6 1.371, C7 1.336
O6: C5 1.371, H23 0.965
C7: C5 1.336, C8 1.507, H24 1.082
C8: C7 1.507, C9 1.512, H25 1.091, H26 1.092
C9: C8 1.512, C10 1.396, C14 1.393
C10: C9 1.396, C11 1.387, H27 1.083
C11: C10 1.387, C12 1.393, H28 1.082
C12: C11 1.393, C13 1.389, H29 1.081
C13: C12 1.389, C14 1.393, H30 1.081
C14: C9 1.393, C13 1.393, H31 1.083

Angles: C1–P2–C3 101°, C1–P2–C4 100°, C3–P2–C4 99°, P2–C4–C5 112°, C4–C5–O6 115°, C4–C5–C7 126°, O6–C5–C7 119°, C5–C7–C8 124°, C7–C8–C9 114°, C8–C9–C10 121°, C8–C9–C14 121°, C10–C9–C14 118°, C9–C10–C11 121°, C10–C11–C12 120°, C11–C12–C13 119°, C12–C13–C14 120°, C9–C14–C13 121°

C5=C7 E: O6 and C8 on opposite sides

C1: at (1.032, -1.713, 0.255)
P2: at (1.600, -1.494, -1.470)
C3: at (3.213, -0.671, -1.190)
C4: at (0.610, -0.002, -1.953)
C5: at (-0.825, -0.348, -2.188)
O6: at (-1.048, -1.367, -3.078)
C7: at (-1.874, 0.260, -1.627)
C8: at (-1.768, 1.436, -0.690)
C9: at (-1.325, 1.078, 0.711)
C10: at (-1.915, 0.017, 1.400)
C11: at (-1.499, -0.319, 2.680)
C12: at (-0.477, 0.399, 3.297)
C13: at (0.115, 1.460, 2.624)
C14: at (-0.310, 1.795, 1.340)
H15: at (-0.011, -2.028, 0.254)
H16: at (1.114, -0.794, 0.838)
H17: at (1.623, -2.496, 0.730)
H18: at (3.621, -0.328, -2.140)
H19: at (3.116, 0.179, -0.512)
H20: at (3.914, -1.387, -0.762)
H21: at (0.706, 0.774, -1.194)
H22: at (1.050, 0.369, -2.884)
H23: at (-0.238, -1.885, -3.156)
H24: at (-2.856, -0.119, -1.877)
H25: at (-1.082, 2.185, -1.088)
H26: at (-2.744, 1.923, -0.637)
H27: at (-2.695, -0.559, 0.918)
H28: at (-1.966, -1.145, 3.199)
H29: at (-0.148, 0.133, 4.292)
H30: at (0.908, 2.025, 3.094)
H31: at (0.156, 2.623, 0.820)

CC(=O)NC(N)=O

Bonds of each atom but hydrogen, with their lengths:
C1: C2 1.506, H8 1.089, H9 1.084, H10 1.086
C2: C1 1.506, O3 1.218, N4 1.372
O3: C2 1.218
N4: C2 1.372, C5 1.414, H11 1.005
C5: N4 1.414, N6 1.342, O7 1.212
N6: C5 1.342, H12 1.008, H13 1.002
O7: C5 1.212

Angles: C1–C2–O3 122°, C1–C2–N4 115°, O3–C2–N4 123°, C2–N4–C5 129°, N4–C5–N6 115°, N4–C5–O7 119°, N6–C5–O7 126°

C1: at (0.059, 1.267, -1.729)
C2: at (0.411, 0.501, -0.481)
O3: at (1.494, 0.620, 0.063)
N4: at (-0.590, -0.308, -0.005)
C5: at (-0.609, -1.116, 1.155)
N6: at (0.515, -1.090, 1.888)
O7: at (-1.608, -1.757, 1.402)
H8: at (-0.270, 2.264, -1.438)
H9: at (0.952, 1.368, -2.336)
H10: at (-0.731, 0.793, -2.304)
H11: at (-1.455, -0.358, -0.514)
H12: at (1.295, -0.527, 1.586)
H13: at (0.537, -1.660, 2.712)